One bond to hydrogen stretched or pressed: computed positions (Å) and forces (kcal/mol/Å, ±0.2); atoms in the order of the SMILES, hydrogens last

| molecule | bond | relaxed length (Å) | length (Å) | force on H, away from its neighbour (kcal/mol/Å) | energy above the relaxed shape (kcal/mol) |
| --- | --- | --- | --- | --- | --- |
| CS/C=C\[C@H](N)O | N6–H14 | 1.014 | 1.215 | -108.5 | 13.6 |
| [SiH3]C1=C[C@H]2CC[C@@H]1C2 | Si1–H10 | 1.478 | 1.301 | 111.4 | 8.6 |
| FC[C@H]1CC[C@@H]1C1CC1 | C9–H22 | 1.078 | 1.186 | -64.1 | 3.9 |
| O=C(O)C/C=C(/O)Cc1ccncc1 | C4–H17 | 1.088 | 1.002 | 85.3 | 3.4 |
| C[C@H]1CO1 | C1–H5 | 1.089 | 1.197 | -61.2 | 3.7 |
| CN(/C=C/c1ccc(C#N)cc1)C[S@](C)=O | C4–H21 | 1.081 | 1.406 | -110.2 | 24.0 |
| CC(=O)N[C@H]1N[C@H]1B(O)O | O9–H18 | 0.963 | 0.886 | 117.7 | 4.2 |
| CN(C)C#CCC(=O)O | C1–H11 | 1.094 | 1.423 | -96.5 | 21.7 |

## CS/C=C\[C@H](N)O

| atom | x (Å) | y (Å) | z (Å) | Fx (kcal/mol/Å) | Fy (kcal/mol/Å) | Fz (kcal/mol/Å) |
| --- | --- | --- | --- | --- | --- | --- |
| C1 | 2.618 | -1.484 | 0.708 | 0.0 | 0.2 | 0.2 |
| S2 | 1.088 | -0.579 | 1.006 | 0.1 | -0.1 | -0.1 |
| C3 | 0.307 | -0.801 | -0.545 | -0.1 | 0.2 | 0.0 |
| C4 | -0.648 | 0.011 | -1.009 | 1.2 | 0.4 | 0.2 |
| C5 | -1.115 | 1.241 | -0.287 | -4.2 | -5.2 | -4.5 |
| N6 | -2.025 | 1.012 | 0.824 | -72.0 | -62.6 | -25.6 |
| O7 | -1.767 | 2.041 | -1.249 | 0.9 | -0.2 | 0.6 |
| H8 | 3.220 | -0.987 | -0.047 | -0.1 | -0.1 | 0.0 |
| H9 | 2.400 | -2.506 | 0.408 | 0.0 | 0.0 | -0.1 |
| H10 | 3.161 | -1.500 | 1.649 | 0.1 | 0.0 | 0.0 |
| H11 | 0.600 | -1.686 | -1.094 | 0.0 | -0.1 | 0.0 |
| H12 | -1.138 | -0.218 | -1.946 | -0.2 | 0.4 | 0.4 |
| H13 | -0.245 | 1.759 | 0.129 | 0.0 | 0.4 | 1.8 |
| H14 | -2.843 | 0.164 | 0.526 | 76.3 | 72.5 | 26.8 |
| H15 | -1.517 | 0.674 | 1.632 | -1.6 | -5.8 | 0.2 |
| H16 | -2.232 | 2.720 | -0.754 | -0.4 | 0.1 | 0.1 |

## [SiH3]C1=C[C@H]2CC[C@@H]1C2

| atom | x (Å) | y (Å) | z (Å) | Fx (kcal/mol/Å) | Fy (kcal/mol/Å) | Fz (kcal/mol/Å) |
| --- | --- | --- | --- | --- | --- | --- |
| Si1 | -2.503 | 1.201 | 0.283 | -1.0 | -103.3 | -29.3 |
| C2 | -0.816 | 0.470 | 0.425 | 0.0 | -1.8 | 0.4 |
| C3 | -0.472 | -0.623 | 1.136 | 0.5 | 0.1 | -0.4 |
| C4 | 0.970 | -0.958 | 0.834 | -0.1 | 0.2 | 0.1 |
| C5 | 0.976 | -1.486 | -0.629 | 0.4 | -0.8 | 0.2 |
| C6 | 0.601 | -0.227 | -1.453 | -0.4 | 0.7 | -0.2 |
| C7 | 0.430 | 0.864 | -0.360 | -0.2 | -0.2 | 0.1 |
| C8 | 1.536 | 0.454 | 0.623 | 0.4 | 0.4 | 0.5 |
| H9 | -3.432 | 0.455 | 1.154 | -0.3 | -1.2 | 0.0 |
| H10 | -2.498 | 2.454 | 0.632 | 0.5 | 107.3 | 30.0 |
| H11 | -2.987 | 1.133 | -1.114 | -0.2 | -1.2 | -0.8 |
| H12 | -1.137 | -1.235 | 1.731 | 0.1 | 0.1 | -0.2 |
| H13 | 1.476 | -1.601 | 1.549 | 0.0 | 0.0 | -0.1 |
| H14 | 0.273 | -2.306 | -0.765 | 0.2 | 0.3 | -0.1 |
| H15 | 1.970 | -1.846 | -0.893 | -0.4 | 0.1 | 0.1 |
| H16 | 1.403 | 0.048 | -2.137 | 0.2 | -0.1 | -0.1 |
| H17 | -0.309 | -0.358 | -2.035 | -0.1 | -0.1 | 0.1 |
| H18 | 0.454 | 1.884 | -0.736 | 0.2 | -0.3 | -0.1 |
| H19 | 2.529 | 0.453 | 0.172 | 0.1 | 0.0 | 0.0 |
| H20 | 1.534 | 1.051 | 1.534 | 0.0 | -0.3 | -0.3 |

## FC[C@H]1CC[C@@H]1C1CC1

| atom | x (Å) | y (Å) | z (Å) | Fx (kcal/mol/Å) | Fy (kcal/mol/Å) | Fz (kcal/mol/Å) |
| --- | --- | --- | --- | --- | --- | --- |
| F1 | -2.007 | 1.670 | -1.090 | 0.0 | -0.1 | 0.2 |
| C2 | -2.096 | 1.027 | 0.143 | 0.0 | -0.2 | -0.2 |
| C3 | -1.302 | -0.248 | 0.121 | 0.2 | 0.0 | 0.1 |
| C4 | -1.547 | -1.283 | -0.999 | 0.0 | 0.6 | 0.1 |
| C5 | -0.029 | -1.564 | -0.997 | 0.4 | 0.2 | -0.4 |
| C6 | 0.183 | -0.196 | -0.308 | -0.3 | 0.0 | 0.3 |
| C7 | 1.234 | -0.058 | 0.745 | 0.7 | 0.6 | 1.0 |
| C8 | 2.606 | 0.422 | 0.364 | -0.4 | 0.7 | 1.4 |
| C9 | 1.692 | 1.314 | 1.159 | 13.6 | 7.7 | 57.5 |
| H10 | -1.712 | 1.717 | 0.895 | -0.1 | 0.1 | 0.0 |
| H11 | -3.153 | 0.838 | 0.331 | 0.1 | 0.1 | -0.1 |
| H12 | -1.384 | -0.720 | 1.104 | -0.1 | -0.1 | 0.0 |
| H13 | -2.222 | -2.108 | -0.786 | -0.2 | -0.3 | -0.1 |
| H14 | -1.857 | -0.785 | -1.916 | 0.0 | -0.1 | 0.0 |
| H15 | 0.222 | -2.377 | -0.315 | 0.0 | -0.1 | 0.0 |
| H16 | 0.463 | -1.733 | -1.953 | -0.2 | 0.0 | 0.3 |
| H17 | 0.307 | 0.583 | -1.064 | 0.0 | 0.0 | -0.1 |
| H18 | 1.193 | -0.802 | 1.531 | -0.2 | -0.4 | 0.1 |
| H19 | 3.457 | -0.007 | 0.868 | 0.4 | -0.4 | 0.1 |
| H20 | 2.768 | 0.671 | -0.674 | 0.2 | 0.3 | -0.2 |
| H21 | 1.250 | 2.158 | 0.649 | 0.3 | 0.8 | 1.7 |
| H22 | 1.954 | 1.501 | 2.301 | -14.4 | -9.4 | -61.8 |

## O=C(O)C/C=C(/O)Cc1ccncc1

| atom | x (Å) | y (Å) | z (Å) | Fx (kcal/mol/Å) | Fy (kcal/mol/Å) | Fz (kcal/mol/Å) |
| --- | --- | --- | --- | --- | --- | --- |
| O1 | -2.495 | 0.577 | -1.096 | -0.7 | 0.4 | 0.2 |
| C2 | -1.424 | 0.646 | -1.636 | -1.2 | -1.5 | -0.6 |
| O3 | -0.904 | 1.804 | -2.087 | 0.4 | -0.3 | 0.2 |
| C4 | -0.499 | -0.515 | -1.924 | -75.6 | -23.8 | -11.7 |
| C5 | -0.826 | -1.725 | -1.112 | -2.3 | -1.0 | -0.7 |
| C6 | -0.111 | -2.108 | -0.052 | 0.2 | -0.3 | 0.7 |
| O7 | -0.435 | -3.189 | 0.721 | 0.3 | 0.2 | 0.0 |
| C8 | 1.117 | -1.416 | 0.472 | -0.2 | 0.2 | -0.5 |
| C9 | 0.882 | 0.008 | 0.917 | 0.3 | 0.0 | -0.3 |
| C10 | 1.878 | 0.970 | 0.779 | 0.0 | 0.0 | 0.0 |
| C11 | 1.632 | 2.270 | 1.199 | 0.3 | 0.7 | 0.1 |
| N12 | 0.478 | 2.671 | 1.737 | 0.0 | 0.0 | -0.1 |
| C13 | -0.472 | 1.741 | 1.870 | -0.1 | 0.1 | 0.2 |
| C14 | -0.322 | 0.416 | 1.481 | -0.1 | -0.1 | -0.1 |
| H15 | -1.543 | 2.494 | -1.868 | -0.1 | 0.2 | 0.0 |
| H16 | -0.590 | -0.723 | -2.993 | -1.6 | -0.5 | -0.4 |
| H17 | 0.442 | -0.202 | -1.780 | 80.1 | 26.3 | 12.9 |
| H18 | -1.724 | -2.273 | -1.371 | 0.4 | 0.1 | 0.4 |
| H19 | -1.233 | -3.593 | 0.370 | -0.1 | 0.0 | -0.2 |
| H20 | 1.902 | -1.426 | -0.285 | 0.1 | 0.0 | 0.1 |
| H21 | 1.485 | -2.001 | 1.315 | 0.0 | -0.1 | 0.1 |
| H22 | 2.835 | 0.718 | 0.341 | -0.1 | -0.2 | -0.1 |
| H23 | 2.395 | 3.031 | 1.092 | -0.2 | -0.4 | 0.0 |
| H24 | -1.407 | 2.075 | 2.301 | 0.0 | 0.0 | 0.0 |
| H25 | -1.146 | -0.275 | 1.594 | -0.1 | 0.0 | 0.0 |

## C[C@H]1CO1

| atom | x (Å) | y (Å) | z (Å) | Fx (kcal/mol/Å) | Fy (kcal/mol/Å) | Fz (kcal/mol/Å) |
| --- | --- | --- | --- | --- | --- | --- |
| C1 | 0.095 | 1.124 | 0.534 | 42.3 | 16.2 | 29.9 |
| C2 | 0.124 | -0.364 | 0.377 | 2.4 | 0.9 | 1.7 |
| C3 | -0.304 | -1.014 | -0.858 | -0.3 | 0.0 | -0.6 |
| O4 | 1.086 | -0.879 | -0.547 | -0.2 | 0.0 | 0.0 |
| H5 | 1.017 | 1.495 | 1.202 | -47.2 | -18.8 | -34.1 |
| H6 | 0.160 | 1.604 | -0.440 | 1.8 | 0.8 | 1.1 |
| H7 | -0.828 | 1.438 | 1.021 | 1.4 | 0.7 | 1.6 |
| H8 | 0.060 | -0.944 | 1.291 | -0.3 | 0.0 | 0.2 |
| H9 | -0.680 | -2.029 | -0.834 | 0.0 | 0.3 | 0.1 |
| H10 | -0.646 | -0.399 | -1.682 | 0.0 | 0.0 | -0.1 |

## CN(/C=C/c1ccc(C#N)cc1)C[S@](C)=O

| atom | x (Å) | y (Å) | z (Å) | Fx (kcal/mol/Å) | Fy (kcal/mol/Å) | Fz (kcal/mol/Å) |
| --- | --- | --- | --- | --- | --- | --- |
| C1 | 1.855 | 1.940 | -1.680 | 1.3 | 1.4 | -0.4 |
| N2 | 1.278 | 1.934 | -0.350 | 0.1 | 0.2 | 0.3 |
| C3 | 0.739 | 0.775 | 0.141 | 3.7 | 0.6 | -10.2 |
| C4 | 0.675 | -0.408 | -0.507 | 26.7 | -6.4 | -87.3 |
| C5 | 0.140 | -1.627 | 0.087 | 1.5 | -2.1 | -8.6 |
| C6 | -0.038 | -1.796 | 1.469 | 0.8 | 1.8 | 0.6 |
| C7 | -0.585 | -2.957 | 1.986 | 0.0 | 0.2 | -0.4 |
| C8 | -0.954 | -3.998 | 1.131 | 0.1 | 0.0 | -0.7 |
| C9 | -1.514 | -5.203 | 1.665 | -0.7 | -1.6 | 0.9 |
| N10 | -1.968 | -6.177 | 2.099 | 0.6 | 1.2 | -0.6 |
| C11 | -0.763 | -3.861 | -0.245 | 0.3 | 0.9 | 0.2 |
| C12 | -0.222 | -2.690 | -0.752 | -0.9 | -1.7 | 0.7 |
| C13 | 0.992 | 3.172 | 0.292 | -0.2 | 0.2 | 0.0 |
| S14 | -0.425 | 4.130 | -0.398 | 0.2 | -0.1 | -0.8 |
| C15 | -1.677 | 2.863 | -0.187 | -0.3 | 0.7 | 0.0 |
| O16 | -0.170 | 4.234 | -1.857 | -0.2 | 0.1 | 0.7 |
| H17 | 1.100 | 1.775 | -2.450 | 0.3 | 0.0 | 0.0 |
| H18 | 2.615 | 1.160 | -1.744 | -0.4 | 0.6 | -0.2 |
| H19 | 2.307 | 2.910 | -1.863 | -0.1 | 0.3 | 0.6 |
| H20 | 0.352 | 0.866 | 1.149 | -0.5 | -1.7 | -0.1 |
| H21 | 1.086 | -0.492 | -1.849 | -33.0 | 5.8 | 105.0 |
| H22 | 0.274 | -1.019 | 2.154 | 0.0 | -0.3 | 0.1 |
| H23 | -0.715 | -3.072 | 3.053 | 0.1 | 0.1 | -0.2 |
| H24 | -1.039 | -4.668 | -0.907 | -0.1 | 0.0 | 0.0 |
| H25 | -0.083 | -2.588 | -1.820 | 0.3 | 0.4 | 0.3 |
| H26 | 1.831 | 3.860 | 0.183 | 0.2 | 0.0 | 0.0 |
| H27 | 0.788 | 3.021 | 1.353 | 0.0 | 0.0 | 0.0 |
| H28 | -1.385 | 1.975 | -0.741 | 0.1 | -0.5 | -0.3 |
| H29 | -2.598 | 3.275 | -0.592 | 0.3 | -0.1 | 0.1 |
| H30 | -1.802 | 2.645 | 0.873 | -0.2 | 0.0 | 0.2 |

## CC(=O)N[C@H]1N[C@H]1B(O)O

| atom | x (Å) | y (Å) | z (Å) | Fx (kcal/mol/Å) | Fy (kcal/mol/Å) | Fz (kcal/mol/Å) |
| --- | --- | --- | --- | --- | --- | --- |
| C1 | 2.175 | -1.517 | 0.845 | 0.2 | 0.6 | -0.3 |
| C2 | 1.120 | -0.455 | 0.994 | -0.2 | -0.9 | 1.3 |
| O3 | 0.371 | -0.406 | 1.959 | 0.3 | 0.3 | -0.2 |
| N4 | 1.015 | 0.429 | -0.031 | 0.4 | 0.7 | -1.5 |
| C5 | 0.007 | 1.439 | -0.028 | -0.4 | -0.1 | -0.3 |
| N6 | -0.570 | 1.718 | -1.334 | 0.2 | -1.0 | 0.2 |
| C7 | -1.396 | 1.054 | -0.280 | 0.0 | 0.4 | 0.8 |
| B8 | -1.761 | -0.456 | -0.573 | -1.0 | -1.9 | -3.2 |
| O9 | -1.881 | -1.369 | 0.419 | -42.2 | -36.2 | -101.4 |
| O10 | -1.959 | -0.874 | -1.850 | 0.2 | 0.5 | 1.3 |
| H11 | 2.637 | -1.688 | 1.812 | 0.2 | 0.0 | 0.2 |
| H12 | 2.936 | -1.257 | 0.112 | 0.0 | -0.1 | 0.0 |
| H13 | 1.685 | -2.437 | 0.533 | -0.3 | -0.4 | -0.1 |
| H14 | 1.625 | 0.367 | -0.827 | -0.2 | -0.1 | 0.1 |
| H15 | 0.201 | 2.273 | 0.632 | 0.0 | 0.3 | 0.3 |
| H16 | -0.793 | 2.703 | -1.395 | -0.2 | 0.5 | 0.1 |
| H17 | -2.130 | 1.676 | 0.222 | 0.3 | -0.3 | -0.2 |
| H18 | -1.546 | -1.068 | 1.182 | 42.7 | 37.6 | 103.1 |
| H19 | -1.770 | -0.157 | -2.460 | 0.1 | 0.2 | -0.3 |

## CN(C)C#CCC(=O)O

| atom | x (Å) | y (Å) | z (Å) | Fx (kcal/mol/Å) | Fy (kcal/mol/Å) | Fz (kcal/mol/Å) |
| --- | --- | --- | --- | --- | --- | --- |
| C1 | -0.341 | -1.369 | 2.116 | 3.6 | 57.3 | 46.9 |
| N2 | 0.554 | -0.966 | 1.037 | -6.2 | -1.3 | 14.8 |
| C3 | 1.941 | -0.797 | 1.453 | 1.5 | -0.9 | -0.6 |
| C4 | 0.078 | -0.002 | 0.229 | -1.7 | 2.8 | -2.9 |
| C5 | -0.351 | 0.857 | -0.508 | 0.6 | -1.2 | 1.1 |
| C6 | -0.877 | 1.785 | -1.505 | -0.3 | 0.2 | 0.2 |
| C7 | -1.166 | 1.166 | -2.873 | 0.1 | 0.5 | -0.2 |
| O8 | -1.615 | 1.811 | -3.777 | 0.1 | -0.1 | 0.5 |
| O9 | -0.885 | -0.137 | -3.005 | 0.2 | -0.8 | 0.4 |
| H10 | -1.336 | -1.534 | 1.714 | -1.4 | 5.8 | 4.0 |
| H11 | -0.411 | -0.383 | 3.139 | 4.2 | -67.6 | -68.7 |
| H12 | 0.028 | -2.298 | 2.545 | 1.0 | 5.0 | 5.6 |
| H13 | 2.548 | -0.552 | 0.587 | -0.2 | -0.2 | -0.3 |
| H14 | 2.048 | -0.005 | 2.201 | -1.4 | 0.1 | 0.0 |
| H15 | 2.293 | -1.735 | 1.878 | 0.0 | 0.2 | 0.1 |
| H16 | -0.182 | 2.606 | -1.675 | 0.1 | 0.1 | -0.1 |
| H17 | -1.807 | 2.238 | -1.165 | 0.1 | -0.2 | 0.0 |
| H18 | -0.538 | -0.454 | -2.157 | -0.3 | 0.0 | -0.7 |